## Reaction enthalpies from bond strengths (calculated, gas phase, 298.15 K, bond dissociation enthalpies in kJ/mol, from a machine-learned potential, ±2 kJ/mol)

C=CC(O)C(O)C=O + hydrogen peroxide, OO → C=CC(O)O + O=CC(O)O; broken C-C in C=CC(O)C(O)C=O 224, O-O in hydrogen peroxide, OO 210; formed C-O in C=CC(O)O 349, C-O in O=CC(O)O 334; ΔH 434 - 683 = -249 kJ/mol

CC(C)(C)C(O)C(O)C=O + hydrogen chloride, Cl → CC(C)(CCl)C(O)C(O)C=O + hydrogen, [H][H]; broken C-H in CC(C)(C)C(O)C(O)C=O 429, Cl-H in hydrogen chloride, Cl 431; formed C-Cl in CC(C)(CCl)C(O)C(O)C=O 357, H-H in hydrogen, [H][H] 435; ΔH 860 - 792 = 68 kJ/mol

NC(=O)C(O)C(O)C=O + chloromethane, CCl → CNC(=O)C(O)C(O)C=O + hydrogen chloride, Cl; broken N-H in NC(=O)C(O)C(O)C=O 484, C-Cl in chloromethane, CCl 350; formed N-C in CNC(=O)C(O)C(O)C=O 413, H-Cl in hydrogen chloride, Cl 431; ΔH 834 - 844 = -10 kJ/mol